# Isomers, computed (isolated molecules, 298.15 K)

## C6H9F3O3S (±0.2 kcal/mol)

isomer                                 relative enthalpy (kcal/mol)
CS(=O)(=O)[C@@H]1C[C@H](C(F)(F)F)CO1   1.3
CS(=O)(=O)[C@@H]1C[C@@H](C(F)(F)F)CO1  0.0

## C9H16O3 (±0.2 kcal/mol)

isomer                         relative enthalpy (kcal/mol)
CC(=O)O/C=C\[C@@H](O)C(C)(C)C  0.1
CC(=O)O/C=C/[C@@H](O)C(C)(C)C  0.0

## C9H8FNO2 (±0.2 kcal/mol)

isomer                          relative enthalpy (kcal/mol)
O=C1OC[C@@H](c2ccncc2)[C@H]1F   0.6
O=C1OC[C@@H](c2ccncc2)[C@@H]1F  0.0

## C9H9BO3 (±0.6 kcal/mol)

isomer                     relative enthalpy (kcal/mol)
OB(O)[C@@H]1C=C1Oc1ccccc1  24.3
OB(O)C1=C[C@@H]1Oc1ccccc1  13.5
OB(O)C=C=COc1ccccc1        3.3
OB(O)C#CCOc1ccccc1         0.0

## C7H12N2O4S (±0.2 kcal/mol)

isomer                                    relative enthalpy (kcal/mol)
CN(C)[C@@H]1C(=O)NC(=O)[C@@H]1S(C)(=O)=O  5.3
CN(C)[C@@H]1C(=O)NC(=O)[C@H]1S(C)(=O)=O   0.0

## C6H11F2N (±0.19 kcal/mol)

isomer            relative enthalpy (kcal/mol)
CN(C)C/C=C\C(F)F  2.1
CN(C)C/C=C/C(F)F  0.0